## Electron affinities of radicals (computed, gas phase, 298.15 K, machine-learned potential, ±0.02 eV)

| radical | anion | electron affinity (eV) |
| --- | --- | --- |
| C[C](C(=O)O)C1CCC1 | C[C-](C(=O)O)C1CCC1 | 1.563 |
| C[C](C(=O)O)C(C)(C)C | C[C-](C(=O)O)C(C)(C)C | 1.584 |
| CC(=O)O[C](Cc1ccc(Cl)cc1)C(=O)O | CC(=O)O[C-](Cc1ccc(Cl)cc1)C(=O)O | 2.088 |
| CC(=O)O[C](Cc1ccco1)C(=O)O | CC(=O)O[C-](Cc1ccco1)C(=O)O | 2.095 |
| C[C](B(O)O)C(=O)O | C[C-](B(O)O)C(=O)O | 2.332 |
| C[C](C(=O)O)C(F)(F)F | C[C-](C(=O)O)C(F)(F)F | 2.475 |
| C[C](C#N)C(=O)O | C[C-](C#N)C(=O)O | 2.666 |
| [CH2]C(=O)OC(Cc1ccc(Cl)cc1)C(=O)O | [CH2-]C(=O)OC(Cc1ccc(Cl)cc1)C(=O)O | 2.679 |
| [CH2]C(=O)OC(Cc1ccco1)C(=O)O | [CH2-]C(=O)OC(Cc1ccco1)C(=O)O | 2.849 |
| C[C](C(=O)O)C(=O)O | C[C-](C(=O)O)C(=O)O | 2.954 |
| CC(C([O])=O)C(C)(C)C | CC(C(=O)[O-])C(C)(C)C | 3.406 |
| CC(C([O])=O)C1CCC1 | CC(C(=O)[O-])C1CCC1 | 3.407 |
| CC(C([O])=O)C(F)(F)F | CC(C(=O)[O-])C(F)(F)F | 3.884 |
| CC(=O)OC(Cc1ccco1)C([O])=O | CC(=O)OC(Cc1ccco1)C(=O)[O-] | 3.911 |
| CC(B(O)O)C([O])=O | CC(B(O)O)C(=O)[O-] | 3.913 |
| CC(=O)OC(Cc1ccc(Cl)cc1)C([O])=O | CC(=O)OC(Cc1ccc(Cl)cc1)C(=O)[O-] | 4.013 |
| CC(C#N)C([O])=O | CC(C#N)C(=O)[O-] | 4.097 |
| CC(B([O])O)C(=O)O | CC(B([O-])O)C(=O)O | 4.154 |
| CC(C([O])=O)C(=O)O | CC(C(=O)[O-])C(=O)O | 4.522 |